**Computed geometry (gas phase, Å, at the energy minimum)**

C#C[C@@H](Br)CC(N)=O, C5H6BrNO

14
C#C[C@@H](Br)CC(N)=O C5H6BrNO
H -0.14 4.37 -0.03
C -0.00 3.34 0.18
H -0.28 -3.45 -0.42
C -0.04 -0.11 -0.50
N -0.51 -2.49 -0.62
C 0.40 -1.54 -0.27
O 1.50 -1.80 0.16
H 1.37 0.54 0.98
C 0.15 2.17 0.43
H -1.11 -0.02 -0.70
Br -0.73 0.22 2.24
H -1.47 -2.25 -0.78
H 0.50 0.26 -1.37
C 0.34 0.76 0.69

Rotational constants (GHz): 1.778, 1.010, 0.736

C#C[C@@H](Br)CC=C, C6H7Br

14
C#C[C@@H](Br)CC=C C6H7Br
H 0.94 0.04 1.42
C 1.00 0.21 -0.72
Br -1.82 0.75 2.39
H 1.89 0.83 -2.53
H -1.52 -3.52 0.32
C 0.41 0.55 0.61
C -1.39 -2.47 0.43
C 1.47 1.12 -1.57
C -1.06 0.15 0.68
H 1.03 -0.84 -0.98
H -1.64 0.68 -0.07
C -1.26 -1.28 0.55
H 0.48 1.63 0.79
H 1.45 2.17 -1.34

Rotational constants (GHz): 2.582, 0.998, 0.745